## Proton affinities (calculated, gas phase, 298.15 K, ±2 kJ/mol)

### CC(=O)NCN(C)C=CS

ion formed,atom,proton affinity (kJ/mol)
CC(=O)NC[NH+](C)C=CS,N,940.9
CC(=[OH+])NCN(C)C=CS,O,907.0
CC(=O)NCN(C)C=C[SH2+],S,860.2

### CC(=O)NCN(C)C=Cc1ccncc1

ion formed,atom,proton affinity (kJ/mol)
CC(=O)NCN(C)C=Cc1cc[nH+]cc1,N,1024.3
CC(=O)NC[NH+](C)C=Cc1ccncc1,N,928.1
CC(=[OH+])NCN(C)C=Cc1ccncc1,O,901.0

### CC(=O)OC=CN(C)CC(F)(F)F

ion formed,atom,proton affinity (kJ/mol)
CC(=O)OC=C[NH+](C)CC(F)(F)F,N,898.7
CC(=O)[OH+]C=CN(C)CC(F)(F)F,O,772.3

### CC(=O)OC=CN(C)Cc1ccc([N+](=O)[O-])cc1

ion formed,atom,proton affinity (kJ/mol)
CC(=O)OC=C[NH+](C)Cc1ccc([N+](=O)[O-])cc1,N,938.4

### CC(=O)OC=CN(C)Cc1cccs1

ion formed,atom,proton affinity (kJ/mol)
CC(=O)OC=C[NH+](C)Cc1cccs1,N,951.6
CC(=[OH+])OC=CN(C)Cc1cccs1,O,879.8
CC(=O)[OH+]C=CN(C)Cc1cccs1,O,791.3

### CC(=O)OCN(C)C=CF

ion formed,atom,proton affinity (kJ/mol)
CC(=O)OC[NH+](C)C=CF,N,912.6

### CC(C)C=CN(C)CCl

ion formed,atom,proton affinity (kJ/mol)
CC(C)C=C[NH+](C)CCl,N,890.8

### CC(C)C=CN(C)CS

ion formed,atom,proton affinity (kJ/mol)
CC(C)C=C[NH+](C)CS,N,917.4

### CC(C)C=CN(C)Cc1ccc(N)cc1

ion formed,atom,proton affinity (kJ/mol)
CC(C)C=C[NH+](C)Cc1ccc(N)cc1,N,974.2
CC(C)C=CN(C)Cc1ccc([NH3+])cc1,N,894.3

### CC(C)CN(C)C=CCCO

ion formed,atom,proton affinity (kJ/mol)
CC(C)C[NH+](C)C=CCCO,N,978.5

### CC=CN(C)CO

ion formed,atom,proton affinity (kJ/mol)
CC=C[NH+](C)CO,N,924.1

### CCC=CN(C)CC(C)C

ion formed,atom,proton affinity (kJ/mol)
CCC=C[NH+](C)CC(C)C,N,957.4